Bond strengths of NCC1CNCCO1, computed (isolated molecules, 298.15 K, from a machine-learned potential, ±0.02 eV)

bond: radicals formed, bond dissociation enthalpy (eV)
- N-H: [NH]CC1CNCCO1 + [H], 4.332
- C-H: NCC1CNC[CH]O1 + [H], 4.188
- C-H: NC[C]1CNCCO1 + [H], 4.160
- N-H: NCC1C[N]CCO1 + [H], 4.078
- C-H: NCC1CN[CH]CO1 + [H], 4.004
- C-H: NCC1[CH]NCCO1 + [H], 3.996
- C-H: N[CH]C1CNCCO1 + [H], 3.987
- C-N: [NH2] + [CH2]C1CNCCO1, 3.754
- C-C: [CH2]N + [CH]1CNCCO1, 3.561